Relaxed molecules: calculated positions (Å); atoms in the order of the SMILES, hydrogens last

{"atoms": ["C", "C", "C", "C", "C", "C", "C", "C", "C", "C", "C", "C", "C", "C", "H", "H", "H", "H", "H", "H", "H", "H", "H", "H", "H", "H", "H", "H", "H", "H", "H", "H"],
 "positions": [[-3.34, 1.28, -0.26], [-3.51, 0.01, 0.09], [-2.69, -1.15, -0.4], [-1.57, -0.81, -1.35], [-0.64, -1.95, -1.83], [0.54, -0.96, -1.78], [-0.3, -0.06, -0.85], [0.01, -0.27, 0.63], [1.32, 0.35, 1.02], [1.42, 1.73, 1.21], [2.64, 2.32, 1.52], [3.78, 1.54, 1.66], [3.69, 0.16, 1.48], [2.47, -0.43, 1.16], [-3.98, 2.06, 0.14], [-2.57, 1.59, -0.95], [-4.3, -0.24, 0.79], [-3.36, -1.87, -0.88], [-2.29, -1.69, 0.47], [-1.97, -0.28, -2.22], [-0.88, -2.42, -2.78], [-0.55, -2.72, -1.07], [0.7, -0.49, -2.75], [1.49, -1.31, -1.4], [-0.27, 1.01, -1.06], [0.03, -1.34, 0.85], [-0.8, 0.16, 1.23], [0.53, 2.34, 1.11], [2.69, 3.39, 1.67], [4.73, 2.0, 1.91], [4.57, -0.45, 1.59], [2.41, -1.5, 1.03]]}

Bonds of each atom but hydrogen, with their lengths:
C1: C2 1.33, H15 1.09, H16 1.08
C2: C1 1.33, C3 1.50, H17 1.08
C3: C2 1.50, C4 1.51, H18 1.09, H19 1.10
C4: C3 1.51, C5 1.55, C7 1.56, H20 1.09
C5: C4 1.55, C6 1.54, H21 1.09, H22 1.09
C6: C5 1.54, C7 1.54, H23 1.09, H24 1.08
C7: C4 1.56, C6 1.54, C8 1.53, H25 1.09
C8: C7 1.53, C9 1.50, H26 1.09, H27 1.10
C9: C8 1.50, C10 1.40, C14 1.40
C10: C9 1.40, C11 1.39, H28 1.08
C11: C10 1.39, C12 1.39, H29 1.08
C12: C11 1.39, C13 1.39, H30 1.08
C13: C12 1.39, C14 1.39, H31 1.08
C14: C9 1.40, C13 1.39, H32 1.08

Double bond: C1=C2
Aromatic bonds: C9:C10, C9:C14, C10:C11, C11:C12, C12:C13, C13:C14

SMILES: C=CC[C@@H]1CC[C@@H]1Cc1ccccc1


{"atoms": ["C", "N", "C", "S", "C", "O", "C", "O", "C", "S", "H", "H", "H", "H", "H", "H", "H", "H", "H", "H", "H"],
 "positions": [[-1.55, 1.03, -0.16], [-0.19, 0.76, 0.32], [0.9, 1.49, -0.26], [1.4, 0.93, -1.93], [1.63, -0.8, -1.52], [0.19, 1.01, -2.79], [0.1, -0.16, 1.28], [1.24, -0.4, 1.64], [-1.06, -0.91, 1.9], [-1.43, -2.4, 0.93], [-2.06, 0.1, -0.41], [-1.47, 1.61, -1.07], [-2.12, 1.58, 0.58], [1.77, 1.41, 0.38], [0.62, 2.54, -0.4], [1.96, -1.28, -2.44], [0.67, -1.2, -1.21], [2.37, -0.89, -0.74], [-1.99, -0.33, 1.92], [-0.78, -1.18, 2.91], [-0.21, -2.93, 1.06]]}

Bonds of each atom but hydrogen, with their lengths:
C1: N2 1.47, H11 1.09, H12 1.08, H13 1.08
N2: C1 1.47, C3 1.43, C7 1.36
C3: N2 1.43, S4 1.83, H14 1.08, H15 1.10
S4: C3 1.83, C5 1.79, O6 1.49
C5: S4 1.79, H16 1.09, H17 1.09, H18 1.08
O6: S4 1.49
C7: N2 1.36, O8 1.22, C9 1.51
O8: C7 1.22
C9: C7 1.51, S10 1.82, H19 1.10, H20 1.08
S10: C9 1.82, H21 1.34

Double bonds: S4=O6, C7=O8

SMILES: CN(C[S@@](C)=O)C(=O)CS


{"atoms": ["C", "O", "C", "O", "C", "C", "C", "C", "N", "C", "C", "O", "H", "H", "H", "H", "H", "H", "H", "H", "H", "H", "H"],
 "positions": [[2.04, -0.04, -4.17], [1.45, 0.52, -2.99], [1.15, -0.38, -2.05], [1.35, -1.57, -2.15], [0.54, 0.27, -0.89], [0.19, 1.55, -0.62], [-0.41, 1.55, 0.67], [-0.36, 0.24, 1.09], [-0.71, -0.36, 2.27], [-1.16, -1.74, 2.19], [-1.48, 0.48, 3.16], [0.2, -0.55, 0.16], [1.35, -0.74, -4.64], [2.96, -0.57, -3.91], [2.25, 0.8, -4.82], [0.33, 2.39, -1.28], [-0.83, 2.38, 1.2], [-1.18, -2.16, 3.2], [-0.47, -2.32, 1.59], [-2.16, -1.82, 1.76], [-0.96, 1.41, 3.34], [-2.48, 0.7, 2.77], [-1.6, -0.04, 4.11]]}

Bonds of each atom but hydrogen, with their lengths:
C1: O2 1.43, H13 1.09, H14 1.09, H15 1.08
O2: C1 1.43, C3 1.34
C3: O2 1.34, O4 1.21, C5 1.46
O4: C3 1.21
C5: C3 1.46, C6 1.35, O12 1.37
C6: C5 1.35, C7 1.42, H16 1.08
C7: C6 1.42, C8 1.38, H17 1.07
C8: C7 1.38, N9 1.37, O12 1.34
N9: C8 1.37, C10 1.45, C11 1.45
C10: N9 1.45, H18 1.09, H19 1.08, H20 1.09
C11: N9 1.45, H21 1.08, H22 1.10, H23 1.09
O12: C5 1.37, C8 1.34

Double bond: C3=O4
Aromatic bonds: C5:C6, C5:O12, C6:C7, C7:C8, C8:O12

SMILES: COC(=O)c1ccc(N(C)C)o1


{"atoms": ["O", "C", "N", "C", "Si", "C", "C", "C", "C", "C", "H", "H", "H", "H", "H", "H", "H", "H", "H", "H", "H", "H", "H"],
 "positions": [[0.97, 2.45, 0.49], [1.13, 1.28, 0.25], [2.04, 0.6, -0.51], [1.48, -0.74, -0.27], [2.63, -1.95, 0.58], [0.41, -0.03, 0.64], [-1.03, -0.15, 0.2], [-2.05, 0.86, 0.77], [-2.74, 0.85, -0.61], [-1.43, 0.31, -1.22], [2.81, 0.93, -1.07], [1.02, -1.16, -1.17], [3.1, -1.34, 1.84], [3.79, -2.25, -0.28], [1.9, -3.2, 0.87], [0.52, -0.25, 1.7], [-1.38, -1.17, 0.37], [-1.57, 1.82, 0.97], [-2.63, 0.56, 1.64], [-3.54, 0.11, -0.65], [-3.12, 1.8, -0.99], [-1.5, -0.44, -2.0], [-0.79, 1.13, -1.56]]}

Bonds of each atom but hydrogen, with their lengths:
O1: C2 1.21
C2: O1 1.21, N3 1.37, C6 1.54
N3: C2 1.37, C4 1.47, H11 1.01
C4: N3 1.47, Si5 1.87, C6 1.57, H12 1.09
Si5: C4 1.87, H13 1.48, H14 1.47, H15 1.48
C6: C2 1.54, C4 1.57, C7 1.51, H16 1.09
C7: C6 1.51, C8 1.54, C10 1.55, H17 1.09
C8: C7 1.54, C9 1.54, H18 1.09, H19 1.09
C9: C8 1.54, C10 1.54, H20 1.09, H21 1.09
C10: C7 1.55, C9 1.54, H22 1.08, H23 1.09

Double bond: O1=C2

SMILES: O=C1N[C@@H]([SiH3])[C@@H]1C1CCC1


{"atoms": ["C", "C", "O", "O", "C", "C", "Cl", "C", "C", "C", "C", "O", "H", "H", "H", "H", "H", "H", "H", "H", "H"],
 "positions": [[-1.93, 2.57, -0.72], [-0.73, 1.7, -0.89], [-0.22, 1.4, -1.94], [-0.28, 1.26, 0.31], [0.88, 0.4, 0.26], [1.6, 0.58, 1.57], [2.25, 2.23, 1.72], [0.47, -1.01, 0.04], [0.46, -1.8, -1.07], [-0.08, -3.06, -0.65], [-0.35, -2.93, 0.67], [-0.02, -1.69, 1.12], [-2.23, 2.97, -1.68], [-2.74, 1.99, -0.29], [-1.7, 3.38, -0.03], [1.51, 0.71, -0.57], [0.92, 0.41, 2.41], [2.43, -0.11, 1.63], [0.77, -1.5, -2.05], [-0.25, -3.93, -1.25], [-0.76, -3.6, 1.41]]}

Bonds of each atom but hydrogen, with their lengths:
C1: C2 1.49, H13 1.08, H14 1.09, H15 1.09
C2: C1 1.49, O3 1.21, O4 1.36
O3: C2 1.21
O4: C2 1.36, C5 1.44
C5: O4 1.44, C6 1.51, C8 1.48, H16 1.09
C6: C5 1.51, Cl7 1.78, H17 1.09, H18 1.08
Cl7: C6 1.78
C8: C5 1.48, C9 1.36, O12 1.37
C9: C8 1.36, C10 1.43, H19 1.07
C10: C9 1.43, C11 1.35, H20 1.07
C11: C10 1.35, O12 1.36, H21 1.08
O12: C8 1.37, C11 1.36

Double bond: C2=O3
Aromatic bonds: C8:C9, C8:O12, C9:C10, C10:C11, C11:O12

SMILES: CC(=O)O[C@@H](CCl)c1ccco1


{"atoms": ["C", "N", "C", "C", "C", "C", "N", "O", "H", "H", "H", "H", "H", "H", "H", "H"],
 "positions": [[-1.39, 0.22, -1.14], [-0.15, -0.41, -0.74], [0.9, -0.4, -1.75], [0.22, -0.18, 0.55], [-0.45, 0.32, 1.63], [0.5, 0.2, 2.67], [1.64, -0.3, 2.28], [1.46, -0.55, 0.9], [-1.67, -0.17, -2.12], [-1.31, 1.31, -1.2], [-2.18, -0.04, -0.44], [1.27, 0.62, -1.95], [0.5, -0.81, -2.67], [1.73, -1.01, -1.42], [-1.45, 0.72, 1.68], [0.39, 0.48, 3.71]]}

Bonds of each atom but hydrogen, with their lengths:
C1: N2 1.45, H9 1.09, H10 1.09, H11 1.09
N2: C1 1.45, C3 1.46, C4 1.36
C3: N2 1.46, H12 1.10, H13 1.08, H14 1.08
C4: N2 1.36, C5 1.37, O8 1.34
C5: C4 1.37, C6 1.41, H15 1.08
C6: C5 1.41, N7 1.30, H16 1.08
N7: C6 1.30, O8 1.41
O8: C4 1.34, N7 1.41

Aromatic bonds: C4:C5, C4:O8, C5:C6, C6:N7, N7:O8

SMILES: CN(C)c1ccno1


{"atoms": ["O", "N", "O", "C", "C", "O", "C", "C", "C", "O", "H", "H", "H", "H", "H", "H", "H"],
 "positions": [[0.84, -3.63, -1.16], [0.68, -2.42, -1.15], [1.41, -1.6, -1.68], [-0.56, -1.9, -0.47], [-0.29, -0.62, 0.23], [0.55, -0.79, 1.27], [-0.85, 0.54, -0.15], [-0.6, 1.84, 0.5], [0.7, 2.51, 0.4], [0.31, 1.85, 1.61], [-1.3, -1.79, -1.26], [-0.86, -2.69, 0.22], [0.71, 0.08, 1.66], [-1.52, 0.53, -1.0], [-1.47, 2.48, 0.65], [1.49, 2.01, -0.15], [0.76, 3.59, 0.48]]}

Bonds of each atom but hydrogen, with their lengths:
O1: N2 1.22
N2: O1 1.22, O3 1.22, C4 1.51
O3: N2 1.22
C4: N2 1.51, C5 1.48, H11 1.09, H12 1.09
C5: C4 1.48, O6 1.35, C7 1.34
O6: C5 1.35, H13 0.97
C7: C5 1.34, C8 1.47, H14 1.08
C8: C7 1.47, C9 1.47, O10 1.44, H15 1.09
C9: C8 1.47, O10 1.43, H16 1.08, H17 1.08
O10: C8 1.44, C9 1.43

Double bonds: O1=N2, C5=C7

SMILES: O=[N+]([O-])C/C(O)=C/[C@@H]1CO1


{"atoms": ["O", "C", "O", "C", "C", "C", "C", "C", "C", "O", "H", "H", "H", "H", "H", "H", "H", "H", "H", "H"],
 "positions": [[1.78, 1.41, 2.83], [1.13, 2.17, 2.15], [1.34, 3.5, 2.13], [-0.03, 1.79, 1.27], [-0.06, 0.32, 0.96], [-0.15, -0.16, -0.29], [-0.19, -1.59, -0.61], [0.42, -2.08, -1.91], [-1.05, -2.08, -1.75], [-1.75, -1.15, -2.52], [2.07, 3.66, 2.75], [0.01, 2.39, 0.36], [-0.93, 2.09, 1.81], [0.01, -0.35, 1.8], [-0.21, 0.53, -1.12], [-0.11, -2.26, 0.24], [0.82, -1.31, -2.56], [0.95, -3.02, -1.91], [-1.55, -3.03, -1.62], [-2.5, -0.84, -2.01]]}

Bonds of each atom but hydrogen, with their lengths:
O1: C2 1.21
C2: O1 1.21, O3 1.35, C4 1.50
O3: C2 1.35, H11 0.97
C4: C2 1.50, C5 1.50, H12 1.09, H13 1.09
C5: C4 1.50, C6 1.34, H14 1.08
C6: C5 1.34, C7 1.47, H15 1.08
C7: C6 1.47, C8 1.52, C9 1.51, H16 1.09
C8: C7 1.52, C9 1.48, H17 1.08, H18 1.08
C9: C7 1.51, C8 1.48, O10 1.40, H19 1.08
O10: C9 1.40, H20 0.96

Double bonds: O1=C2, C5=C6

SMILES: O=C(O)C/C=C/[C@@H]1C[C@@H]1O